Calculated conformers (isolated molecules, atoms numbered as in the SMILES, hydrogens last, ±0.4 kJ/mol)

C[C@@H]1N[C@@H]2COCC[C@@H]2CS1:

{"conformer": "1", "shape": "C1 on C2 equatorial; C5 on C4 equatorial; C8 on C9 axial; N3 on C4 axial; C10 on C9 equatorial", "delta_e_kj_per_mol": 0.0}
{"conformer": "2", "shape": "differs in other angles", "delta_e_kj_per_mol": 18.9}
{"conformer": "3", "shape": "differs in other angles", "delta_e_kj_per_mol": 20.0}
{"conformer": "4", "shape": "differs in other angles", "delta_e_kj_per_mol": 31.1}
{"conformer": "5", "shape": "differs in other angles", "delta_e_kj_per_mol": 32.8}

C[C@@H]1N[C@@H]2COCC[C@H]2CS1:

{"conformer": "1", "shape": "C1 on C2 equatorial; C5 on C4 equatorial; C8 on C9 equatorial; N3 on C4 equatorial; C10 on C9 equatorial", "delta_e_kj_per_mol": 0.0}
{"conformer": "2", "shape": "differs in other angles", "delta_e_kj_per_mol": 24.0}

C[C@@H]1N[C@H]2COCC[C@H]2CS1:

{"conformer": "1", "shape": "C1 on C2 equatorial; C5 on C4 axial; C8 on C9 equatorial; N3 on C4 equatorial; C10 on C9 axial", "delta_e_kj_per_mol": 0.0}
{"conformer": "2", "shape": "C1 on C2 axial; C5 on C4 equatorial; C8 on C9 axial; N3 on C4 axial; C10 on C9 equatorial", "delta_e_kj_per_mol": 4.0}
{"conformer": "3", "shape": "differs in other angles", "delta_e_kj_per_mol": 13.4}
{"conformer": "4", "shape": "differs in other angles", "delta_e_kj_per_mol": 20.5}
{"conformer": "5", "shape": "differs in other angles", "delta_e_kj_per_mol": 22.6}